**Computed tautomers (isolated molecules, 298.15 K, ±0.5 kcal/mol)**

| tautomer A | tautomer B | ΔH (A to B) (kcal/mol) | ΔG (A to B) (kcal/mol) | B at equilibrium (%) |
| --- | --- | --- | --- | --- |
| CC(O)=NC1CC(C2CC2)CO1 | CC(=O)NC1CC(C2CC2)CO1 | -9.6 | -10.6 | >99 |
| C=C(O)NC1CC(C2CC2)CO1 | CC(=O)NC1CC(C2CC2)CO1 | -23.9 | -24.9 | >99 |
| C=C(O)NC1CC(=CO)CO1 | CC(=O)NC1CC(C=O)CO1 | -32.7 | -34.1 | >99 |
| C=C(O)NC1CC(C=O)CO1 | CC(=O)NC1CC(C=O)CO1 | -24.4 | -25.4 | >99 |
| CC(=O)NC1CC(=CO)CO1 | CC(=O)NC1CC(C=O)CO1 | -9.3 | -9.3 | >99 |
| CC(O)=NC1CC(=CO)CO1 | CC(=O)NC1CC(C=O)CO1 | -18.4 | -19.5 | >99 |
| C=C(O)NC1CC(Cl)CO1 | CC(=O)NC1CC(Cl)CO1 | -24.3 | -25.0 | >99 |
| CC(O)=NC1CC(Cl)CO1 | CC(=O)NC1CC(Cl)CO1 | -9.9 | -10.1 | >99 |
| C=C(O)NC1CC(N)CO1 | CC(=O)NC1CC(N)CO1 | -25.9 | -26.9 | >99 |
| CC(O)=NC1CC(N)CO1 | CC(=O)NC1CC(N)CO1 | -11.0 | -12.0 | >99 |
| C=C(O)NC1CC(O)CO1 | CC(=O)NC1CC(O)CO1 | -24.7 | -24.9 | >99 |
| CC(O)=NC1CC(O)CO1 | CC(=O)NC1CC(O)CO1 | -12.5 | -12.0 | >99 |
| C=C(O)OC1COC(N=C(C)O)C1 | CC(=O)NC1CC(OC(C)=O)CO1 | -35.7 | -37.7 | >99 |
| C=C(O)NC1CC(OC(=C)O)CO1 | CC(=O)NC1CC(OC(C)=O)CO1 | -50.3 | -52.4 | >99 |
| CC(=O)OC1COC(N=C(C)O)C1 | CC(=O)NC1CC(OC(C)=O)CO1 | -9.3 | -10.5 | >99 |
| C=C(O)OC1COC(NC(C)=O)C1 | CC(=O)NC1CC(OC(C)=O)CO1 | -26.9 | -27.8 | >99 |
| CC(O)=NC1CC(=[N+]([O-])O)CO1 | CC(=O)NC1CC([N+](=O)[O-])CO1 | -22.2 | -22.5 | >99 |
| C=C(O)NC1CC([N+](=O)[O-])CO1 | CC(=O)NC1CC([N+](=O)[O-])CO1 | -23.2 | -23.9 | >99 |
| C=C(O)NC1CC(=[N+]([O-])O)CO1 | CC(=O)NC1CC([N+](=O)[O-])CO1 | -36.0 | -36.0 | >99 |
| CC(=O)NC1CC(=[N+]([O-])O)CO1 | CC(=O)NC1CC([N+](=O)[O-])CO1 | -13.2 | -12.8 | >99 |
| C=C(O)NC1CC(c2ccccc2)CO1 | CC(=O)NC1CC(c2ccccc2)CO1 | -23.8 | -24.5 | >99 |
| CC(O)=NC1CC(c2ccccc2)CO1 | CC(=O)NC1CC(c2ccccc2)CO1 | -9.2 | -9.4 | >99 |
| CC(O)=NC1COC(Br)C1 | CC(=O)NC1COC(Br)C1 | -14.9 | -16.4 | >99 |
| C=C(O)NC1COC(Br)C1 | CC(=O)NC1COC(Br)C1 | -26.3 | -27.4 | >99 |
| CC(=O)C1CC(N=C(C)O)CO1 | CC(=O)NC1COC(C(C)=O)C1 | -13.2 | -13.6 | >99 |
| C=C(O)C1CC(N=C(C)O)CO1 | CC(=O)NC1COC(C(C)=O)C1 | -23.8 | -25.3 | >99 |
| C=C(O)NC1COC(C(C)=O)C1 | CC(=O)NC1COC(C(C)=O)C1 | -27.0 | -27.1 | >99 |
| C=C(O)NC1COC(C(=C)O)C1 | CC(=O)NC1COC(C(C)=O)C1 | -37.4 | -38.7 | >99 |
| CC(O)=NC1COC(C(C)C)C1 | CC(=O)NC1COC(C(C)C)C1 | -11.6 | -13.3 | >99 |
| C=C(O)NC1COC(C(C)C)C1 | CC(=O)NC1COC(C(C)C)C1 | -24.5 | -25.5 | >99 |
| CC(O)=NC1COC(C)C1 | CC(=O)NC1COC(C)C1 | -11.6 | -13.2 | >99 |
| C=C(O)NC1COC(C)C1 | CC(=O)NC1COC(C)C1 | -24.2 | -25.3 | >99 |